Heart of single atoms of O, O20, computed

Start (Å):
O -0.03 1.10 0.03
O 0.46 2.21 0.09
O 1.43 2.78 0.09
O 2.54 2.65 0.06
O 3.44 2.02 -0.06
O 3.79 0.93 0.03
O 3.43 -0.24 0.04
O 2.74 -1.15 -0.02
O 1.74 -1.80 -0.10
O 1.01 -2.64 0.08
O 0.26 -3.49 -0.00
O -0.99 -2.68 -0.04
O -1.83 -1.81 0.05
O -2.72 -1.13 0.03
O -3.49 -0.09 -0.04
O -3.86 0.85 0.01
O -3.50 1.86 0.12
O -2.65 2.71 0.00
O -1.52 2.72 -0.05
O -0.58 2.15 0.02

Relaxed: 4 O3 and 4 O2
Energy released: 2485 kcal/mol, ±2%

Relaxed positions (Å):
O 0.27 0.16 0.04
O 1.02 1.38 0.17
O 2.90 3.64 0.44
O 3.49 4.68 0.25
O 5.99 3.08 -0.83
O 5.44 2.04 -0.55
O 3.48 -0.32 -0.18
O 3.35 -1.58 -0.29
O 2.23 -2.07 0.07
O 0.59 -4.67 0.34
O -0.02 -5.71 0.45
O -2.35 -3.27 0.50
O -1.77 -2.14 0.48
O -2.30 -1.23 -0.22
O -4.46 0.83 -0.23
O -5.60 1.39 -0.25
O -5.95 2.02 0.80
O -3.67 3.86 -0.31
O -2.53 3.47 -0.34
O -0.41 1.42 0.02

Heated to 2200 K, 1.5 ps at each temperature: O3, 7 O2 and 3 O

* * *

House of single atoms of K, K16

Start (Å):
K (-6.32, -0.06, -0.03); K (-3.29, 0.08, 0.05); K (-0.37, 0.03, 0.05); K (2.66, -0.07, -0.05); K (5.60, 0.02, 0.02); K (6.35, 2.23, -0.11); K (6.41, 5.15, -0.01); K (6.37, 8.15, 0.06); K (4.43, 10.36, 0.03); K (2.33, 12.45, 0.01); K (0.26, 14.65, -0.04); K (-1.95, 13.09, -0.05); K (-4.04, 10.78, -0.07); K (-6.02, 8.78, -0.00); K (-6.43, 5.92, -0.09); K (-6.41, 2.86, 0.04)

Relaxed: K16
Energy released: 1397 kJ/mol, ±2%

Heated to 2200 K, 1.5 ps at each temperature: K10, 2 K2 and 2 K

* * *

Snake of single atoms of Zn, Zn12

Start (Å):
Zn (0.04, 0.03, 0.04); Zn (1.21, 2.02, 0.08); Zn (3.05, 3.09, 0.02); Zn (4.78, 1.66, -0.04); Zn (6.07, -0.35, 0.03); Zn (7.34, -2.20, 0.00); Zn (9.33, -3.08, 0.00); Zn (10.83, -1.35, -0.03); Zn (12.12, 0.72, -0.01); Zn (13.46, 2.52, 0.04); Zn (15.60, 2.78, -0.03); Zn (17.10, 0.95, 0.00)

Relaxed: 2 Zn2 and 8 Zn
Energy released: 98 kcal/mol, ±2%

Relaxed positions (Å):
Zn -1.12 -0.54 -0.01
Zn 0.61 2.40 0.08
Zn 2.34 4.87 0.03
Zn 3.54 2.12 -0.09
Zn 5.33 -0.48 0.09
Zn 7.44 -2.80 -0.05
Zn 9.41 -5.06 0.04
Zn 10.31 -2.19 -0.05
Zn 12.43 0.37 -0.03
Zn 13.88 3.51 0.12
Zn 17.36 3.80 -0.07
Zn 19.40 0.79 0.03

Heated to 2200 K, 1.5 ps at each temperature: 12 Zn

* * *

Table of single atoms of O and Si, Si18O4

Start (Å):
Si (-3.95, -2.64, -0.04); Si (-2.16, -2.71, -0.09); Si (-0.21, -2.72, -0.06); Si (1.64, -2.64, -0.00); Si (3.64, -2.68, -0.10); Si (3.97, -1.10, 0.06); Si (3.91, 0.78, 0.07); Si (3.93, 2.67, 0.03); Si (2.16, 2.66, -0.05); Si (0.16, 2.72, -0.06); Si (-1.72, 2.70, 0.03); Si (-3.67, 2.71, -0.03); Si (-3.97, 1.09, -0.13); Si (-3.97, -0.81, -0.01); O (-4.01, -2.68, -1.92); O (-3.98, -2.64, -3.95); Si (-3.94, 2.63, -2.00); Si (-4.02, 2.71, -3.96); O (4.00, -2.79, -2.02); O (4.11, -2.68, -3.91); Si (3.95, 2.63, -2.01); Si (3.93, 2.66, -3.96)

Relaxed: Si17O2, SiO and O
Energy released: 1231 kcal/mol, ±2%

Heated to 2200 K, 1.5 ps at each temperature: Si17O3 and SiO (silicon monoxide)